Enthalpies of isomers (calculated, gas phase, 298.15 K)

**C8H8O2 (±0.5 kcal/mol)**

| isomer | relative enthalpy (kcal/mol) |
| --- | --- |
| O=C(O)Cc1ccccc1 (carboxymethylbenzene) | 0.0 |
| C=C(C)c1cc(=O)cco1 | 39.6 |
| C=CCc1cc(=O)cco1 | 44.6 |
| O=c1ccoc(C2CC2)c1 | 50.3 |

**C9H11ClO (±0.2 kcal/mol)**

| isomer | relative enthalpy (kcal/mol) |
| --- | --- |
| CC(=O)C[C@H]1C=C[C@@H](Cl)C=C1 | 0.0 |
| CC(=O)C[C@H]1C=C[C@H](Cl)C=C1 | 0.3 |

**C11H13N5O6S (±0.3 kcal/mol)**

| isomer | relative enthalpy (kcal/mol) |
| --- | --- |
| O=S(=O)(Nc1ccncc1O)[C@@H]1COC[C@H]1OCc1nnno1 | 0.0 |
| O=S(=O)(Nc1ccncc1O)[C@@H]1COC[C@@H]1OCc1nnno1 | 2.5 |